# Electron affinities of radicals, computed (isolated molecules, 298.15 K, from a machine-learned potential, ±0.03 eV)

{"radical": "[CH2]S(=O)(=O)c1cccc(C=CCC(C)(C)C)c1", "anion": "[CH2-]S(=O)(=O)c1cccc(C=CCC(C)(C)C)c1", "electron_affinity_ev": 2.391}